Effects of one substituent (computed, gas phase, 298.15 K, ±0.6 kcal/mol):

Bond dissociation enthalpy:

substituent,molecule,product,bond dissociation enthalpy (kcal/mol)
H,O=CCNc1ccccc1,O=CCNc1[c]cccc1 + [H],112.6
carboxy,O=CCNc1cccc(C(=O)O)c1,O=CCNc1[c]ccc(C(=O)O)c1 + [H],112.9
tert-butyl,CC(C)(C)c1cccc(NCC=O)c1,CC(C)(C)c1cc[c]c(NCC=O)c1 + [H],113.0
cyclopropyl,O=CCNc1cccc(C2CC2)c1,O=CCNc1[c]ccc(C2CC2)c1 + [H],113.1
aminomethyl,NCc1cccc(NCC=O)c1,NCc1cc[c]c(NCC=O)c1 + [H],113.1
vinyl,C=Cc1cccc(NCC=O)c1,C=Cc1cc[c]c(NCC=O)c1 + [H],113.1
benzyl,O=CCNc1cccc(Cc2ccccc2)c1,O=CCNc1[c]ccc(Cc2ccccc2)c1 + [H],113.3
methylsulfonyl,CS(=O)(=O)c1cccc(NCC=O)c1,CS(=O)(=O)c1cc[c]c(NCC=O)c1 + [H],113.6
carbamoyl,NC(=O)c1cccc(NCC=O)c1,NC(=O)c1cc[c]c(NCC=O)c1 + [H],113.6
methylthio,CSc1cccc(NCC=O)c1,CSc1cc[c]c(NCC=O)c1 + [H],113.6
hydroxymethyl,O=CCNc1cccc(CO)c1,O=CCNc1[c]ccc(CO)c1 + [H],113.6
acetamido,CC(=O)Nc1cccc(NCC=O)c1,CC(=O)Nc1cc[c]c(NCC=O)c1 + [H],114.2

substituent,molecule,product,bond dissociation enthalpy (kcal/mol)
4-nitrophenyl,CC(C)(C)CSSCc1ccc([N+](=O)[O-])cc1,CC(C)(C)CS[S] + [CH2]c1ccc([N+](=O)[O-])cc1,48.3
mercapto,CC(C)(C)CSSCS,CC(C)(C)CS[S] + [CH2]S,52.2
dimethylphosphino,CP(C)CSSCC(C)(C)C,[CH2]P(C)C + CC(C)(C)CS[S],54.2
acetamido,CC(=O)NCSSCC(C)(C)C,[CH2]NC(C)=O + CC(C)(C)CS[S],55.0
H,CSSCC(C)(C)C,[CH3] + CC(C)(C)CS[S],58.5
tert-butyl,CC(C)(C)CSSCC(C)(C)C,[CH2]C(C)(C)C + CC(C)(C)CS[S],59.3
fluoromethyl,CC(C)(C)CSSCCF,CC(C)(C)CS[S] + [CH2]CF,59.6

Hydrogenation of the C=O bond with [H][H]:

substituent,molecule,product,reaction enthalpy (kcal/mol)
cyano,N#CCC(=O)CC(=O)OO,N#CCC(O)CC(=O)OO,-21.0
carbamoyl,NC(=O)CC(=O)CC(=O)OO,NC(=O)CC(O)CC(=O)OO,-20.3
methoxycarbonyl,COC(=O)CC(=O)CC(=O)OO,COC(=O)CC(O)CC(=O)OO,-19.6
methylsulfonyl,CS(=O)(=O)CC(=O)CC(=O)OO,CS(=O)(=O)CC(O)CC(=O)OO,-19.2
H,CC(=O)CC(=O)OO,CC(O)CC(=O)OO,-18.3
isopropyl,CC(C)CC(=O)CC(=O)OO,CC(C)CC(O)CC(=O)OO,-17.8
hydroxymethyl,O=C(CCO)CC(=O)OO,O=C(CC(O)CCO)OO,-17.1